**Reaction thermochemistry, calculated (isolated molecules, 298.15 K, ±0.6 kcal/mol)**

reaction: ΔH (kcal/mol)
- C[Si](C)(C)CCN=[N+]=[N-] + C (methane) = CC[Si](C)(C)C + CN=[N+]=[N-] (methyl azide): 6.1
- C[Si](C)(C)CCN=[N+]=[N-] + [H][H] (hydrogen) = C[Si](C)(C)CCN + N#N (nitrogen): -75.2
- C[Si](C)(C)CCN=[N+]=[N-] + C#C (acetylene) = C[Si](C)(C)CCn1ccnn1: -67.1
- C[Si](C)(C)CCN=[N+]=[N-] + C (methane) = CCN=[N+]=[N-] + C[Si](C)(C)C: 0.8
- C[Si](C)(C)CCN=[N+]=[N-] + ClCl (chlorine) = C[Si](C)(CCl)CCN=[N+]=[N-] + Cl (hydrogen chloride): -25.7
- C[Si](C)(C)CCN=[N+]=[N-] + ClCl (chlorine) = C[Si](C)(C)C(Cl)CN=[N+]=[N-] + Cl (hydrogen chloride): -28.8
- COc1ccc(C#N)cc1S(C)(=O)=O + O (water) = COc1ccc(C(N)=O)cc1S(C)(=O)=O: -19.5
- COc1ccc(C#N)cc1S(C)(=O)=O + ClCl (chlorine) = COc1ccc(C#N)cc1S(=O)(=O)CCl + Cl (hydrogen chloride): -23.2
- COc1ccc(C#N)cc1S(C)(=O)=O + O[N+](=O)[O-] (nitric acid) = COc1c([N+](=O)[O-])cc(C#N)cc1S(C)(=O)=O + O (water): -20.1
- COc1ccc(C#N)cc1S(C)(=O)=O + ClCl (chlorine) = COc1cc(Cl)c(C#N)cc1S(C)(=O)=O + Cl (hydrogen chloride): -27.1
- COc1ccc(C#N)cc1S(C)(=O)=O + C (methane) = C#N (hydrogen cyanide) + COc1ccc(C)cc1S(C)(=O)=O: 7.8
- COc1ccc(C#N)cc1S(C)(=O)=O + ClCl (chlorine) = CS(=O)(=O)c1cc(C#N)ccc1OCCl + Cl (hydrogen chloride): -29.0
- COc1ccc(C#N)cc1S(C)(=O)=O + ClCl (chlorine) = COc1c(Cl)cc(C#N)cc1S(C)(=O)=O + Cl (hydrogen chloride): -25.5
- COc1ccc(C#N)cc1S(C)(=O)=O + O[N+](=O)[O-] (nitric acid) = COc1ccc(C#N)c([N+](=O)[O-])c1S(C)(=O)=O + O (water): -14.9
- CSCNC(=O)CCF + C (methane) = CCCF + CSCNC=O: 9.1
- CSCNC(=O)CCF + ClCl (chlorine) = CSCNC(=O)CC(F)Cl + Cl (hydrogen chloride): -30.8
- CSCNC(=O)CCF + ClCl (chlorine) = CSCNC(=O)C(Cl)CF + Cl (hydrogen chloride): -27.6
- CSCNC(=O)CCF + O (water) = CSCN + O=C(O)CCF: 6.8
- CSCNC(=O)CCF + OO (hydrogen peroxide) = CS(=O)CNC(=O)CCF + O (water): -52.0
- CSCNC(=O)CCF + C (methane) = CCC(=O)NCSC + CF (fluoromethane): 6.5
- C[Si](C)(C)c1nnsn1 + ClCl (chlorine) = C[Si](C)(CCl)c1nnsn1 + Cl (hydrogen chloride): -25.0
- NC(CC=O)CC1CC1 + ClCl (chlorine) = NC(CC1CC1)C(Cl)C=O + Cl (hydrogen chloride): -28.4
- NC(CC=O)CC1CC1 + C (methane) = CC(N)CC=O + CC1CC1 (methylcyclopropane): 2.4
- NC(CC=O)CC1CC1 + C (methane) = CC(N)CC1CC1 + CC=O (acetaldehyde): 2.8
- NC(CC=O)CC1CC1 + OO (hydrogen peroxide) = NC(CC(=O)O)CC1CC1 + O (water): -89.9
- NC(CC=O)CC1CC1 + O (water) = NC(CC(O)O)CC1CC1: -9.4
- NC(CC=O)CC1CC1 + CO (methanol) = COC(O)CC(N)CC1CC1: -12.6
- NC(CC=O)CC1CC1 + CN (methylamine) = CN=CCC(N)CC1CC1 + O (water): -3.3
- NC(CC=O)CC1CC1 + NO (hydroxylamine) = NC(CC=NO)CC1CC1 + O (water): -12.3